## Conformers, computed (gas phase, atoms numbered as in the SMILES, hydrogens last, from a machine-learned potential, ±0.4 kJ/mol)

### C#CC[C@H]1C=CCC[C@H]1C(C)C

conformer,shape,energy above the lowest (kJ/mol)
1,C2-C3-C4-C5 60°; C8-C9-C10-C11 -62°,0.0
2,C2-C3-C4-C5 -64°; C8-C9-C10-C11 -54°,4.6
3,C2-C3-C4-C5 151°; C8-C9-C10-C11 -170°,6.0
4,C2-C3-C4-C5 57°; C8-C9-C10-C11 37°,6.4
5,C2-C3-C4-C5 -59°; C8-C9-C10-C11 40°,8.7

### Oc1ccc2nc(-c3ccccc3)[nH]c2c1

conformer,shape,energy above the lowest (kJ/mol)
1,H17-O1-C2-C3 -1°; N6-C7-C8-C9 0°,0.0
2,H17-O1-C2-C3 -180°; N6-C7-C8-C9 -3°,1.8

### Nc1ccc(/N=C/C=C/S)cc1

conformer,shape,energy above the lowest (kJ/mol)
1,H13-N1-C2-C3 -155°; C4-C5-N6-C7 -146°; N6-C7-C8-C9 -180°; C8-C9-S10-H20 -177°,0.0
2,H13-N1-C2-C3 28°; C4-C5-N6-C7 145°; N6-C7-C8-C9 -6°; C8-C9-S10-H20 -1°,7.1
3,H13-N1-C2-C3 -155°; C4-C5-N6-C7 -91°; N6-C7-C8-C9 179°; C8-C9-S10-H20 0°,7.2

### Nc1ccc(/N=C\C=C/S)cc1

conformer,shape,energy above the lowest (kJ/mol)
1,H13-N1-C2-C3 -27°; C4-C5-N6-C7 -130°; N6-C7-C8-C9 -173°; C8-C9-S10-H20 -168°,0.0
2,H13-N1-C2-C3 156°; C4-C5-N6-C7 -131°; N6-C7-C8-C9 -173°; C8-C9-S10-H20 -168°,0.6
3,H13-N1-C2-C3 27°; C4-C5-N6-C7 132°; N6-C7-C8-C9 170°; C8-C9-S10-H20 -10°,2.1
4,H13-N1-C2-C3 -28°; C4-C5-N6-C7 -92°; N6-C7-C8-C9 -180°; C8-C9-S10-H20 -178°,2.7

### CC(=O)C[C@H](C)CN(C)C

conformer,shape,energy above the lowest (kJ/mol)
1,C1-C2-C4-C5 -137°; C2-C4-C5-C6 -163°; C4-C5-C7-N8 -54°; C5-C7-N8-C9 162°,0.0
2,C1-C2-C4-C5 169°; C2-C4-C5-C6 -72°; C4-C5-C7-N8 -56°; C5-C7-N8-C9 -68°,4.8
3,C1-C2-C4-C5 148°; C2-C4-C5-C6 79°; C4-C5-C7-N8 -42°; C5-C7-N8-C9 -71°,7.2
4,C1-C2-C4-C5 -164°; C2-C4-C5-C6 -165°; C4-C5-C7-N8 -175°; C5-C7-N8-C9 72°,8.9
5,C1-C2-C4-C5 -166°; C2-C4-C5-C6 -165°; C4-C5-C7-N8 -178°; C5-C7-N8-C9 69°,9.0

### N#CC/C=C\CS

conformer,shape,energy above the lowest (kJ/mol)
1,C2-C3-C4-C5 117°; C4-C5-C6-S7 -112°; C5-C6-S7-H14 57°,0.0
2,C2-C3-C4-C5 -116°; C4-C5-C6-S7 -112°; C5-C6-S7-H14 56°,0.4
3,C2-C3-C4-C5 -112°; C4-C5-C6-S7 -86°; C5-C6-S7-H14 -173°,2.3
4,C2-C3-C4-C5 147°; C4-C5-C6-S7 -82°; C5-C6-S7-H14 -49°,4.7